## Enthalpies of homolysis of NC(=O)CN=CBr, computed (isolated molecules, 298.15 K, from a machine-learned potential, ±0.019 eV)

{"bond": "C-N", "radicals_formed": "[NH2] + O=[C]CN=CBr", "enthalpy_of_homolysis_ev": 4.405}
{"bond": "C-C", "radicals_formed": "N[C]=O + [CH2]N=CBr", "enthalpy_of_homolysis_ev": 3.314}
{"bond": "C-N", "radicals_formed": "[CH2]C(N)=O + [N]=CBr", "enthalpy_of_homolysis_ev": 3.321}
{"bond": "C-Br", "radicals_formed": "[CH]=NCC(N)=O + [Br]", "enthalpy_of_homolysis_ev": 3.177}
{"bond": "N-H", "radicals_formed": "[NH]C(=O)CN=CBr + [H]", "enthalpy_of_homolysis_ev": 5.021}
{"bond": "C-H", "radicals_formed": "NC(=O)[CH]N=CBr + [H]", "enthalpy_of_homolysis_ev": 3.676}
{"bond": "C-H", "radicals_formed": "NC(=O)CN=[C]Br + [H]", "enthalpy_of_homolysis_ev": 4.331}